# Computed conformers of N#CC/N=C\C=C\C(F)(F)F (gas phase, atoms numbered as in the SMILES, hydrogens last, machine-learned potential, ±0.004 eV)

conformer: shape, relative energy (eV)
- 1: C2-C3-N4-C5 -69°; N4-C5-C6-C7 -177°; C6-C7-C8-F9 0°, 0.000
- 2: C2-C3-N4-C5 180°; N4-C5-C6-C7 180°; C6-C7-C8-F9 -121°, 0.028
- 3: C2-C3-N4-C5 -96°; N4-C5-C6-C7 49°; C6-C7-C8-F9 121°, 0.095
- 4: C2-C3-N4-C5 -56°; N4-C5-C6-C7 -75°; C6-C7-C8-F9 -120°, 0.169

16
N#CC/N=C\C=C\C(F)(F)F conformer 1, 0.000 eV
N 0.395 3.014 -1.307
C -0.568 2.487 -0.942
C -1.765 1.790 -0.462
N -1.625 1.337 0.924
C -0.801 0.395 1.171
C 0.069 -0.321 0.235
C 0.832 -1.326 0.668
C 1.737 -2.108 -0.227
F 1.696 -1.690 -1.491
F 3.005 -2.023 0.189
F 1.405 -3.405 -0.217
H -1.980 0.962 -1.142
H -2.603 2.480 -0.508
H -0.738 0.079 2.210
H 0.101 -0.035 -0.806
H 0.840 -1.637 1.705

16
N#CC/N=C\C=C\C(F)(F)F conformer 2, 0.028 eV
N -3.231 -1.383 -3.462
C -2.440 -1.052 -2.688
C -1.404 -0.628 -1.742
N -1.941 -0.599 -0.386
C -1.156 -0.252 0.557
C 0.254 0.132 0.456
C 0.944 0.472 1.545
C 2.382 0.874 1.505
F 3.123 0.062 2.266
F 2.888 0.845 0.272
F 2.542 2.114 1.979
H -0.568 -1.326 -1.827
H -1.049 0.357 -2.053
H -1.583 -0.238 1.556
H 0.742 0.142 -0.508
H 0.498 0.479 2.531

16
N#CC/N=C\C=C\C(F)(F)F conformer 3, 0.095 eV
N -0.744 2.958 1.159
C -0.262 1.980 1.542
C 0.342 0.715 1.968
N 1.665 0.559 1.369
C 1.786 -0.115 0.294
C 0.757 -0.789 -0.522
C -0.381 -0.228 -0.930
C -1.358 -0.954 -1.797
F -2.552 -1.032 -1.198
F -1.539 -0.312 -2.955
F -0.971 -2.198 -2.083
H 0.468 0.744 3.048
H -0.352 -0.091 1.717
H 2.805 -0.235 -0.066
H 1.000 -1.790 -0.857
H -0.664 0.788 -0.688

16
N#CC/N=C\C=C\C(F)(F)F conformer 4, 0.169 eV
N 1.194 -2.663 0.059
C 0.662 -2.054 -0.767
C 0.032 -1.250 -1.820
N 0.786 -0.031 -2.132
C 1.047 0.778 -1.184
C 0.653 0.665 0.242
C -0.589 0.905 0.649
C -1.000 0.833 2.082
F -1.964 -0.079 2.255
F 0.008 0.515 2.892
F -1.496 2.007 2.493
H -0.018 -1.851 -2.724
H -0.989 -1.018 -1.517
H 1.633 1.654 -1.453
H 1.425 0.414 0.960
H -1.384 1.176 -0.034